## Bond dissociation enthalpies (computed, isolated molecules, 298.15 K, ±1.8 kJ/mol)

### dichloromethane (ClCCl)

{"bond": "C-H", "radicals_formed": "Cl[CH]Cl + hydrogen atom ([H])", "bond_dissociation_enthalpy_kj_per_mol": 400.8}
{"bond": "C-Cl", "radicals_formed": "chlorine atom ([Cl]) + [CH2]Cl", "bond_dissociation_enthalpy_kj_per_mol": 329.8}

### FC(F)(F)CCl

{"bond": "C-F", "radicals_formed": "fluorine atom ([F]) + F[C](F)CCl", "bond_dissociation_enthalpy_kj_per_mol": 523.1}
{"bond": "C-H", "radicals_formed": "FC(F)(F)[CH]Cl + hydrogen atom ([H])", "bond_dissociation_enthalpy_kj_per_mol": 416.1}
{"bond": "C-C", "radicals_formed": "F[C](F)F + [CH2]Cl", "bond_dissociation_enthalpy_kj_per_mol": 397.0}
{"bond": "C-Cl", "radicals_formed": "[CH2]C(F)(F)F + chlorine atom ([Cl])", "bond_dissociation_enthalpy_kj_per_mol": 345.5}

### [SiH3]CCl

{"bond": "C-H", "radicals_formed": "[SiH3][CH]Cl + hydrogen atom ([H])", "bond_dissociation_enthalpy_kj_per_mol": 395.1}
{"bond": "Si-H", "radicals_formed": "[SiH2]CCl + hydrogen atom ([H])", "bond_dissociation_enthalpy_kj_per_mol": 385.8}
{"bond": "C-Si", "radicals_formed": "[SiH3] + [CH2]Cl", "bond_dissociation_enthalpy_kj_per_mol": 346.9}
{"bond": "C-Cl", "radicals_formed": "[CH2][SiH3] + chlorine atom ([Cl])", "bond_dissociation_enthalpy_kj_per_mol": 334.8}

### BrCCC1CC1

{"bond": "C-H", "radicals_formed": "BrCCC1[CH]C1 + hydrogen atom ([H])", "bond_dissociation_enthalpy_kj_per_mol": 455.5}
{"bond": "C-H", "radicals_formed": "BrCC[C]1CC1 + hydrogen atom ([H])", "bond_dissociation_enthalpy_kj_per_mol": 445.8}
{"bond": "C-H", "radicals_formed": "Br[CH]CC1CC1 + hydrogen atom ([H])", "bond_dissociation_enthalpy_kj_per_mol": 414.0}
{"bond": "C-C", "radicals_formed": "[CH2]CBr + [CH]1CC1", "bond_dissociation_enthalpy_kj_per_mol": 404.1}
{"bond": "C-H", "radicals_formed": "BrC[CH]C1CC1 + hydrogen atom ([H])", "bond_dissociation_enthalpy_kj_per_mol": 391.3}
{"bond": "C-C", "radicals_formed": "[CH2]Br + [CH2]C1CC1", "bond_dissociation_enthalpy_kj_per_mol": 365.0}
{"bond": "C-Br", "radicals_formed": "bromine atom ([Br]) + [CH2]CC1CC1", "bond_dissociation_enthalpy_kj_per_mol": 299.1}

### BrCCc1cccs1

{"bond": "C-H", "radicals_formed": "BrCCc1cc[c]s1 + hydrogen atom ([H])", "bond_dissociation_enthalpy_kj_per_mol": 492.7}
{"bond": "C-H", "radicals_formed": "BrCCc1c[c]cs1 + hydrogen atom ([H])", "bond_dissociation_enthalpy_kj_per_mol": 483.2}
{"bond": "C-H", "radicals_formed": "BrCCc1[c]ccs1 + hydrogen atom ([H])", "bond_dissociation_enthalpy_kj_per_mol": 483.1}
{"bond": "C-C", "radicals_formed": "[CH2]CBr + [c]1cccs1", "bond_dissociation_enthalpy_kj_per_mol": 442.1}
{"bond": "C-H", "radicals_formed": "Br[CH]Cc1cccs1 + hydrogen atom ([H])", "bond_dissociation_enthalpy_kj_per_mol": 416.6}
{"bond": "C-H", "radicals_formed": "BrC[CH]c1cccs1 + hydrogen atom ([H])", "bond_dissociation_enthalpy_kj_per_mol": 350.7}
{"bond": "C-C", "radicals_formed": "[CH2]Br + [CH2]c1cccs1", "bond_dissociation_enthalpy_kj_per_mol": 314.1}
{"bond": "C-Br", "radicals_formed": "bromine atom ([Br]) + [CH2]Cc1cccs1", "bond_dissociation_enthalpy_kj_per_mol": 298.5}

### ethylacetylene (C#CCC)

{"bond": "C-H", "radicals_formed": "[C]#CCC + hydrogen atom ([H])", "bond_dissociation_enthalpy_kj_per_mol": 557.3}
{"bond": "C-C", "radicals_formed": "[C]#C + ethyl radical ([CH2]C)", "bond_dissociation_enthalpy_kj_per_mol": 521.5}
{"bond": "C-H", "radicals_formed": "C#CC[CH2] + hydrogen atom ([H])", "bond_dissociation_enthalpy_kj_per_mol": 428.2}
{"bond": "C-H", "radicals_formed": "C#C[CH]C + hydrogen atom ([H])", "bond_dissociation_enthalpy_kj_per_mol": 371.1}
{"bond": "C-C", "radicals_formed": "C#C[CH2] + methyl radical ([CH3])", "bond_dissociation_enthalpy_kj_per_mol": 330.1}

### C#CCCC#N

{"bond": "C-H", "radicals_formed": "[C]#CCCC#N + hydrogen atom ([H])", "bond_dissociation_enthalpy_kj_per_mol": 559.5}
{"bond": "C-C", "radicals_formed": "[C]#C + [CH2]CC#N", "bond_dissociation_enthalpy_kj_per_mol": 524.0}
{"bond": "C-C", "radicals_formed": "C#CC[CH2] + [C]#N", "bond_dissociation_enthalpy_kj_per_mol": 505.4}
{"bond": "C-H", "radicals_formed": "C#CC[CH]C#N + hydrogen atom ([H])", "bond_dissociation_enthalpy_kj_per_mol": 394.0}
{"bond": "C-H", "radicals_formed": "C#C[CH]CC#N + hydrogen atom ([H])", "bond_dissociation_enthalpy_kj_per_mol": 378.6}
{"bond": "C-C", "radicals_formed": "C#C[CH2] + [CH2]C#N", "bond_dissociation_enthalpy_kj_per_mol": 298.6}

### C#CCCC(C)=O

{"bond": "C-H", "radicals_formed": "[C]#CCCC(C)=O + hydrogen atom ([H])", "bond_dissociation_enthalpy_kj_per_mol": 557.6}
{"bond": "C-C", "radicals_formed": "[C]#C + [CH2]CC(C)=O", "bond_dissociation_enthalpy_kj_per_mol": 523.8}
{"bond": "C-H", "radicals_formed": "C#CCCC([CH2])=O + hydrogen atom ([H])", "bond_dissociation_enthalpy_kj_per_mol": 403.3}
{"bond": "C-H", "radicals_formed": "C#CC[CH]C(C)=O + hydrogen atom ([H])", "bond_dissociation_enthalpy_kj_per_mol": 390.2}
{"bond": "C-H", "radicals_formed": "C#C[CH]CC(C)=O + hydrogen atom ([H])", "bond_dissociation_enthalpy_kj_per_mol": 375.6}
{"bond": "C-C", "radicals_formed": "C#CCC[C]=O + methyl radical ([CH3])", "bond_dissociation_enthalpy_kj_per_mol": 355.5}
{"bond": "C-C", "radicals_formed": "C#CC[CH2] + acetyl radical (C[C]=O)", "bond_dissociation_enthalpy_kj_per_mol": 354.3}
{"bond": "C-C", "radicals_formed": "C#C[CH2] + [CH2]C(C)=O", "bond_dissociation_enthalpy_kj_per_mol": 307.1}